Distorted molecules: calculated positions (Å) and forces (eV/Å, ±0.009); atoms in the order of the SMILES, hydrogens last

**O=C(Nc1ccncc1)Nc1ccc(Cl)cc1**

Energy above the relaxed shape: 6.18 eV

atom x y z Fx Fy Fz
O1 -2.59 1.35 0.39 -2.94 1.68 -1.65
C2 -1.54 0.84 0.35 3.95 -2.20 6.58
N3 -0.70 0.25 -0.42 -1.77 0.59 -8.27
C4 -0.97 0.29 -1.91 0.94 0.33 4.32
C5 -0.07 -0.33 -2.65 -6.44 2.93 -5.97
C6 -0.54 -0.24 -4.09 15.30 -9.61 4.65
N7 -1.27 0.37 -4.74 -9.80 6.60 -4.63
C8 -2.20 1.01 -3.92 -1.06 1.81 0.95
C9 -2.01 1.01 -2.51 -2.99 1.43 -1.28
N10 -0.91 0.59 1.69 -6.98 3.25 1.50
C11 0.17 0.05 2.13 7.30 -2.83 1.07
C12 1.48 0.46 1.59 -3.35 1.60 -1.58
C13 2.65 -0.17 1.89 3.06 2.09 -0.50
C14 2.64 -1.08 2.87 -0.13 -4.03 3.60
Cl15 4.19 -1.86 3.46 -1.04 0.82 -0.70
C16 1.46 -1.63 3.56 0.36 8.03 -7.57
C17 0.25 -1.03 3.11 5.27 2.35 -2.37
H18 0.09 -0.28 -0.17 0.52 -0.21 0.81
H19 0.68 -0.88 -2.42 4.78 -3.41 1.53
H20 0.37 -0.86 -4.78 -2.40 1.31 1.67
H21 -3.07 1.62 -4.44 2.03 -1.40 1.34
H22 -2.76 1.56 -1.88 1.07 -0.78 -0.77
H23 -1.65 0.78 2.43 1.19 -0.44 -1.45
H24 1.50 1.33 0.82 -0.11 -1.48 1.43
H25 3.64 0.34 1.52 -1.98 -1.50 0.65
H26 1.46 -2.34 4.19 0.35 -4.94 4.46
H27 -0.58 -1.37 3.46 -5.13 -1.98 2.18

**CS/C=C/COO**

Energy above the relaxed shape: 1.57 eV

atom x y z Fx Fy Fz
C1 -1.04 2.19 -1.89 1.41 -2.80 4.31
S2 -1.60 0.46 -1.36 0.15 1.25 -0.55
C3 -0.17 -0.02 -0.50 -0.03 7.91 -2.50
C4 0.01 -1.12 0.01 -0.50 -11.23 4.32
C5 1.19 -1.63 0.88 -2.88 4.56 0.67
O6 0.82 -1.79 2.26 -0.10 -0.18 -0.93
O7 0.53 -0.46 2.73 4.72 -0.10 0.77
H8 -1.79 2.58 -2.41 -3.02 1.72 -2.47
H9 -0.87 2.74 -0.97 -0.10 0.04 -0.21
H10 -0.14 2.04 -2.38 1.46 0.00 -1.29
H11 0.61 0.76 -0.29 -0.77 -0.44 -0.52
H12 -0.81 -2.03 -0.04 1.69 2.44 -0.22
H13 1.48 -2.51 0.50 1.35 -3.45 -0.87
H14 1.91 -0.85 0.81 1.07 0.21 0.15
H15 -0.35 -0.37 2.63 -4.44 0.07 -0.65

**COc1ccc(C[C@H](O)SC)cc1**

Energy above the relaxed shape: 7.86 eV

atom x y z Fx Fy Fz
C1 1.80 -3.93 0.82 7.32 -7.52 -3.03
O2 2.40 -2.83 1.09 -2.63 7.30 -0.77
C3 1.57 -1.76 0.38 8.70 0.82 5.93
C4 2.16 -0.53 0.57 3.35 1.57 4.75
C5 1.65 0.68 0.20 0.12 -0.65 -2.47
C6 0.66 0.49 -0.72 -8.59 -0.59 -5.01
C7 -0.16 1.72 -1.46 3.54 1.24 2.75
C8 -1.20 2.43 -0.52 1.74 -6.65 -0.35
O9 -0.71 2.76 0.67 1.38 0.33 2.33
S10 -2.58 1.06 -0.22 1.11 1.93 0.09
C11 -3.53 2.32 0.63 -2.53 -7.40 5.23
C12 -0.12 -0.84 -1.08 12.15 3.02 9.14
C13 0.60 -1.93 -0.39 -5.93 5.90 -4.81
H14 2.55 -4.64 1.42 -0.75 0.30 -1.17
H15 2.09 -4.30 -0.27 -1.28 0.58 1.63
H16 1.05 -4.45 1.20 -5.08 -0.28 1.68
H17 3.02 -0.39 1.37 -1.38 -1.09 -1.76
H18 2.19 1.62 0.13 -0.13 -0.23 0.84
H19 0.72 2.43 -1.61 -1.21 -0.13 0.09
H20 -0.59 1.62 -2.42 -0.37 -1.13 -0.91
H21 -1.63 3.19 -1.01 -1.85 3.16 -1.60
H22 -0.27 1.96 1.05 -0.61 1.00 -0.55
H23 -3.29 2.77 1.57 1.19 -0.12 0.34
H24 -4.56 1.65 0.97 2.49 1.95 -0.98
H25 -3.85 2.96 0.02 -2.36 4.99 -4.75
H26 -0.82 -1.01 -1.68 -5.72 -0.80 -5.02
H27 0.28 -2.77 -0.63 -2.69 -7.52 -1.64

**C=C(CO/C=C/Br)c1ccncc1**

Energy above the relaxed shape: 3.96 eV

atom x y z Fx Fy Fz
C1 -1.39 -2.06 -0.60 3.68 2.90 2.42
C2 -0.65 -0.82 -0.21 -3.15 -8.12 -2.61
C3 -1.15 0.41 -0.72 -4.53 1.39 -0.37
O4 -0.24 1.04 -1.45 3.47 4.06 -2.09
C5 -0.34 2.49 -1.83 -11.22 -4.95 7.06
C6 -1.63 3.06 -1.53 4.03 -0.64 -1.66
Br7 -1.82 4.83 -2.27 -0.31 -0.64 0.52
C8 0.53 -0.98 0.58 -0.11 2.96 2.05
C9 1.27 -2.13 0.67 3.02 0.79 2.21
C10 2.42 -2.25 1.50 -0.79 2.54 1.40
N11 2.74 -1.18 2.32 0.56 -1.69 -1.52
C12 2.05 -0.12 2.13 -1.81 6.78 3.31
C13 0.85 0.16 1.41 2.07 -3.90 -1.32
H14 -2.23 -1.99 -1.21 -1.18 0.26 -0.89
H15 -1.13 -3.08 -0.22 -0.12 1.23 -0.22
H16 -2.10 0.26 -1.44 1.53 -0.03 1.83
H17 -1.50 0.95 0.18 -0.02 0.44 -0.56
H18 0.34 2.72 -2.43 5.55 2.29 -4.50
H19 -2.49 2.53 -1.08 0.88 0.72 -0.29
H20 1.07 -2.95 0.12 -0.98 -2.58 -2.19
H21 3.16 -3.01 1.72 -0.83 -0.72 -0.91
H22 2.27 0.95 2.84 0.10 -3.30 -1.71
H23 0.29 1.07 1.45 0.17 0.21 0.03